Calculated conformers of c1nnc(SCc2cnnc(C[C@H]3CCNC3)n2)s1 (gas phase, atoms numbered as in the SMILES, hydrogens last, ±0.1 kcal/mol):

conformer,shape,ΔE (kcal/mol)
1,N3-C4-S5-C6 11°; C4-S5-C6-C7 78°; S5-C6-C7-C8 -105°; N10-C11-C12-C13 -94°; C11-C12-C13-C14 -67°,0.00
2,N3-C4-S5-C6 -18°; C4-S5-C6-C7 -65°; S5-C6-C7-C8 175°; N10-C11-C12-C13 -78°; C11-C12-C13-C14 -177°,0.18
3,N3-C4-S5-C6 5°; C4-S5-C6-C7 81°; S5-C6-C7-C8 -105°; N10-C11-C12-C13 -107°; C11-C12-C13-C14 66°,0.49
4,N3-C4-S5-C6 -9°; C4-S5-C6-C7 -77°; S5-C6-C7-C8 108°; N10-C11-C12-C13 -84°; C11-C12-C13-C14 -172°,0.64
5,N3-C4-S5-C6 6°; C4-S5-C6-C7 79°; S5-C6-C7-C8 -106°; N10-C11-C12-C13 -77°; C11-C12-C13-C14 -173°,1.05